Molecules heated until they break, 1.5 ps at each temperature, computed

SMILES,first breaks at (K),bonds broken,pieces
CC(C)([SiH3])NC12CC3CC(C1)CC(C(C)(C)OOS)(C3)C2,1000,C–C and O–O,"C13H24NSi, C3H6O and HSO"
C=CC(=O)C1CC12CC2C(=O)C(C)(C)C,4000,C=O and 5 C–C,"C5H9O, C4H5O and C4H4"
O=CCc1ccc(O)cc1NNNO,2500,N–N and N–O,"C8H8NO2, H2N2 and HO"
C=CNOC(=O)C(F)(F)N(C(F)(F)C(=O)ONC=C)C(F)(F)C(=O)ONC=C,3200,"C=O, 3 C–C, C–N and 3 N–O","3 C2H4N, C2F4N, CF2O, 2 CO2 and CO (carbon monoxide)"